Reaction thermochemistry (calculated, isolated molecules, 298.15 K, machine-learned potential, ±4 kJ/mol)

reaction: type; heat of reaction (kJ/mol); ΔG (kJ/mol)
C#Cc1ncc(C(C)c2nncn2Cc2cscn2)o1 + O[N+](=O)[O-] = C#Cc1ncc(C(C)c2nnc([N+](=O)[O-])n2Cc2cscn2)o1 + O: nitration of the aromatic ring with nitric acid; -88; -82
C#Cc1ncc(C(C)c2nncn2Cc2cscn2)o1 + ClCl = C#Cc1ncc(C(C)c2nncn2Cc2csc(Cl)n2)o1 + Cl: chlorination of the aromatic ring; -109; -106
C#Cc1ncc(C(C)c2nncn2Cc2cscn2)o1 + ClCl = C#Cc1ncc(C(C)c2nnc(Cl)n2Cc2cscn2)o1 + Cl: chlorination of the aromatic ring; -108; -106
C#Cc1ncc(C(C)c2nncn2Cc2cscn2)o1 + [H][H] = C=Cc1ncc(C(C)c2nncn2Cc2cscn2)o1: hydrogenation of the C#C bond to C=C; -194; -157
C#Cc1ccc(C(N)=O)cn1 + [H][H] = C=Cc1ccc(C(N)=O)cn1: hydrogenation of the C#C bond to C=C; -186; -148
C#Cc1ccc(C(N)=O)cn1 + ClCl = C#Cc1ncc(C(N)=O)cc1Cl + Cl: chlorination of the aromatic ring; -113; -111
C#Cc1ccc(C(N)=O)cn1 + O = C#Cc1ccc(C(=O)O)cn1 + N: hydrolysis of the C(=O)-N bond; 1; 2
C#Cc1ccc(C(N)=O)cn1 + C = C#Cc1ccc(C)cn1 + NC=O: exchange of groups with methane; 31; 18